Vibrations of O=[N+]([O-])[C@@H]1C[C@@H]1c1ccc(C(F)(F)F)cc1, C10H8F3NO2, calculated (isolated molecules, harmonic):

Frequencies (harmonic, cm-1): 8, 32, 41, 58, 105, 128, 194, 220, 269, 301, 345, 394, 409, 442, 444, 511, 529, 586, 588, 620, 644, 666, 729, 752, 787, 801, 842, 856, 860, 871, 961, 973, 978, 993, 1038, 1083, 1087, 1094, 1130, 1130, 1138, 1178, 1192, 1205, 1209, 1250, 1325, 1341, 1352, 1359, 1408, 1414, 1441, 1482, 1564, 1608, 1627, 1671, 3156, 3158, 3182, 3192, 3213, 3214, 3244, 3258
Zero-point energy: 447.8 kJ/mol
Entropy at 298.15 K (vibrations below 60 cm^-1 counted as 60): 490.1 J/(mol K)
Rotational constants (GHz): 1.248, 0.261, 0.245